# Calculated isomers (isolated molecules, 298.15 K, from a machine-learned potential, ±0.2 kcal/mol)

## C6H11NO3

isomer: enthalpy above the lowest of these (kcal/mol)
COC[C@H]1N[C@@H]1C(=O)OC: 0.0
COC[C@H]1N[C@H]1C(=O)OC: 1.7

## C11H11ClO2

CC(=O)OC/C=C/c1cccc(Cl)c1: 0.0
CC(=O)OC/C=C\c1cccc(Cl)c1: 1.6

## C9H10O2

OCO/C=C\c1ccccc1: 0.0
OCO/C=C/c1ccccc1: 0.5